A relaxed molecule: calculated positions (Å); atoms in the order of the SMILES, hydrogens last

# C=C/C=C(\C=O)C(=O)C1CC1

Double bonds: C1=C2, C3=C4, C5=O6, C7=O8

C3=C4 E: C2 and C7 on opposite sides

Positions:
C1 -0.811 3.289 1.487
C2 0.021 2.736 0.591
C3 -0.026 1.313 0.331
C4 0.763 0.598 -0.505
C5 1.843 1.179 -1.345
O6 2.065 2.366 -1.468
C7 0.658 -0.887 -0.559
O8 1.634 -1.548 -0.877
C9 -0.627 -1.545 -0.211
C10 -0.840 -2.933 -0.768
C11 -0.531 -2.774 0.676
H12 -1.531 2.688 2.027
H13 -0.788 4.348 1.698
H14 0.738 3.333 0.050
H15 -0.763 0.768 0.912
H16 2.445 0.433 -1.880
H17 -1.499 -0.921 -0.100
H18 -1.848 -3.189 -1.053
H19 -0.048 -3.299 -1.403
H20 -1.321 -2.917 1.396
H21 0.465 -3.035 0.999